# Computed bonds broken and formed (gas phase, 298.15 K, bond dissociation enthalpies in kcal/mol, ±0.6 kcal/mol)

COC(=O)C1CCCC(C(=O)OC)O1 + Cl (hydrogen chloride) → CCl (chloromethane) + COC(=O)C1CCCC(C(=O)O)O1
Broken: C-O in COC(=O)C1CCCC(C(=O)OC)O1 87.2, Cl-H in Cl (hydrogen chloride) 103.0
Formed: C-Cl in CCl (chloromethane) 83.6, O-H in COC(=O)C1CCCC(C(=O)O)O1 111.4
ΔH = 190.2 - 195.0 = -4.8 kcal/mol